**Calculated electron affinities of radicals (isolated molecules, 298.15 K, ±0.02 eV)**

radical	anion	electron affinity (eV)
ClC1=N[N]C=N1	Clc1nc[n-]n1	3.670
Clc1ncc2c(n1)[N]CC2	Clc1ncc2c(n1)[N-]CC2	2.749